Computed geometry and vibrations of O=C(/C=C/c1ccco1)OCOC(F)(F)F, C9H7F3O4 (gas phase, Å, at the energy minimum)

Frequencies (harmonic, cm-1): 22, 26, 33, 61, 82, 99, 116, 169, 195, 242, 284, 339, 354, 415, 448, 504, 553, 604, 610, 648, 659, 670, 712, 750, 761, 775, 830, 864, 880, 890, 899, 946, 950, 1004, 1035, 1066, 1094, 1107, 1162, 1180, 1190, 1207, 1230, 1270, 1300, 1314, 1317, 1338, 1362, 1430, 1460, 1517, 1524, 1604, 1692, 1794, 3121, 3188, 3197, 3223, 3261, 3272, 3293
Zero-point energy: 4.286 eV
Entropy at 298.15 K (vibrations below 60 cm^-1 counted as 60): 509.8 J/(mol K)
Rotational constants (GHz): 1.517, 0.170, 0.162

23
O=C(/C=C/c1ccco1)OCOC(F)(F)F
C -0.13 1.88 3.58
F -0.29 -2.89 -4.80
O 0.69 -1.00 -1.71
O 0.71 -2.12 0.25
C 0.59 -1.09 -0.35
C -0.99 -2.58 -3.70
H 1.50 -2.88 -1.77
C 0.90 -2.21 -2.38
H 1.36 -1.97 -3.33
C -0.32 3.75 2.40
F -1.28 -1.28 -3.79
C 0.00 1.60 2.25
H -0.08 1.16 4.38
H -0.43 4.73 1.98
C -0.34 3.29 3.68
F -2.12 -3.27 -3.72
C 0.34 0.24 0.23
C 0.23 0.36 1.56
O -0.11 2.74 1.52
H 0.32 -0.52 2.17
H 0.26 1.08 -0.44
H -0.48 3.87 4.57
O -0.33 -2.90 -2.58